# Conformers, computed (isolated molecules, atoms numbered as in the SMILES, hydrogens last, machine-learned potential, ±0.004 eV)

## N[C@@]1(/C=N\O)C[C@H](C(=O)c2nccnn2)CN1

conformer: shape | ΔE (eV)
- 1: H18-N1-C2-C3 59°; N1-C2-C3-N4 65°; C3-N4-O5-H21 179°; C6-C7-C8-O9 -27°; C7-C8-C10-N11 -173° | 0.000
- 2: H18-N1-C2-C3 63°; N1-C2-C3-N4 63°; C3-N4-O5-H21 -180°; C6-C7-C8-O9 129°; C7-C8-C10-N11 158° | 0.007
- 3: H18-N1-C2-C3 53°; N1-C2-C3-N4 60°; C3-N4-O5-H21 177°; C6-C7-C8-O9 -9°; C7-C8-C10-N11 177°; hydrogen bond N1-H···O5 2.30 Å | 0.058
- 4: H18-N1-C2-C3 -62°; N1-C2-C3-N4 62°; C3-N4-O5-H21 178°; C6-C7-C8-O9 -24°; C7-C8-C10-N11 -169°; hydrogen bond N1-H···O5 2.29 Å | 0.059
- 5: H18-N1-C2-C3 -175°; N1-C2-C3-N4 -65°; C3-N4-O5-H21 -180°; C6-C7-C8-O9 -7°; C7-C8-C10-N11 175°; hydrogen bond N1-H···O5 2.26 Å | 0.086

## COC(=O)[C@@H](N)Br

- 1: C1-O2-C3-O4 -3°; O2-C3-C5-N6 151°; C3-C5-N6-H12 173° | 0.000
- 2: C1-O2-C3-O4 2°; O2-C3-C5-N6 -40°; C3-C5-N6-H12 53° | 0.051
- 3: C1-O2-C3-O4 177°; O2-C3-C5-N6 155°; C3-C5-N6-H12 41° | 0.310

## O[C@@H](c1ccccc1)[C@H]1CCN[C@@H]2COCC[C@@H]2C1

- 1: H20-O1-C2-C3 -102°; O1-C2-C3-C4 20°; O1-C2-C9-C10 -75°; N12 on C13 equatorial; C19 on C18 axial; hydrogen bond O1-H···N12 1.78 Å | 0.000
- 2: H20-O1-C2-C3 55°; O1-C2-C3-C4 -130°; O1-C2-C9-C10 55°; N12 on C13 equatorial; C19 on C18 axial | 0.091
- 3: H20-O1-C2-C3 52°; O1-C2-C3-C4 51°; O1-C2-C9-C10 56°; N12 on C13 axial; C19 on C18 equatorial | 0.110
- 4: H20-O1-C2-C3 58°; O1-C2-C3-C4 -159°; O1-C2-C9-C10 -66° | 0.147
- 5: H20-O1-C2-C3 54°; O1-C2-C3-C4 27°; O1-C2-C9-C10 -61°; N12 on C13 axial; C19 on C18 equatorial | 0.149

## O[C@@H](c1ccccc1)[C@H]1CCN[C@@H]2COCC[C@H]2C1

- 1: H20-O1-C2-C3 50°; O1-C2-C3-C4 51°; O1-C2-C9-C10 59°; N12 on C13 equatorial; C19 on C18 equatorial | 0.000
- 2: H20-O1-C2-C3 50°; O1-C2-C3-C4 -143°; O1-C2-C9-C10 173°; N12 on C13 equatorial; C19 on C18 equatorial | 0.016
- 3: H20-O1-C2-C3 59°; O1-C2-C3-C4 -160°; O1-C2-C9-C10 -58°; N12 on C13 equatorial; C19 on C18 equatorial | 0.023
- 4: H20-O1-C2-C3 50°; O1-C2-C3-C4 36°; O1-C2-C9-C10 167°; N12 on C13 equatorial; C19 on C18 equatorial | 0.025
- 5: H20-O1-C2-C3 52°; O1-C2-C3-C4 -142°; O1-C2-C9-C10 174°; N12 on C13 equatorial; C19 on C18 equatorial | 0.048

## CS(=O)(=O)C[C@@H](N)CO

- 1: C1-S2-C5-C6 73°; S2-C5-C6-N7 71°; C5-C6-N7-H16 -63°; C5-C6-C8-O9 179°; C6-C8-O9-H20 38°; hydrogen bond N7-H···O4 2.26 Å; hydrogen bond O9-H···N7 2.19 Å | 0.000
- 2: C1-S2-C5-C6 60°; S2-C5-C6-N7 -71°; C5-C6-N7-H16 -135°; C5-C6-C8-O9 -83°; C6-C8-O9-H20 81°; hydrogen bond N7-H···O9 2.25 Å; hydrogen bond O9-H···O4 1.88 Å | 0.007
- 3: C1-S2-C5-C6 92°; S2-C5-C6-N7 -178°; C5-C6-N7-H16 -49°; C5-C6-C8-O9 -55°; C6-C8-O9-H20 -49° | 0.027
- 4: C1-S2-C5-C6 173°; S2-C5-C6-N7 152°; C5-C6-N7-H16 -173°; C5-C6-C8-O9 -61°; C6-C8-O9-H20 -45°; hydrogen bond O9-H···N7 2.26 Å | 0.055
- 5: C1-S2-C5-C6 -178°; S2-C5-C6-N7 76°; C5-C6-N7-H16 -55°; C5-C6-C8-O9 63°; C6-C8-O9-H20 178°; hydrogen bond N7-H···O3 2.21 Å | 0.057